Calculated geometry (gas phase, Å, at the energy minimum)

26
C13H12O
C -1.913 -0.771 -1.014
H -3.349 -3.623 0.128
H -5.700 -1.984 -3.246
C -0.812 -0.693 -0.162
C -2.827 -1.825 -0.920
H -1.420 -3.482 1.678
C 0.131 0.421 -0.320
H 3.107 1.353 -0.755
C 2.305 1.607 -0.051
H 1.789 -0.395 0.685
C -2.642 -2.810 0.052
C 1.386 0.449 0.140
H 1.784 2.463 -0.486
H 4.343 3.493 2.043
H 4.293 3.461 0.257
C -4.877 -1.939 -2.577
C -0.650 -1.682 0.815
H -2.064 -0.012 -1.769
C -1.555 -2.729 0.915
C -3.941 -1.889 -1.816
H -0.239 1.274 -0.881
H 0.176 -1.620 1.509
O 3.003 1.353 2.222
C 3.707 3.372 1.172
H 2.961 4.167 1.156
C 3.003 2.041 1.226

Structure: C#Cc1cccc(/C=C/CC(C)=O)c1

22
C8H12O2
O -1.120 -0.808 0.555
H 2.971 1.119 0.195
C 1.153 0.169 0.967
H -1.789 -3.294 1.026
C -0.894 1.638 0.437
C -0.871 -1.864 -0.253
C -0.219 1.130 -0.822
H 1.814 2.231 0.898
C 1.220 1.525 -1.065
H 1.563 -0.789 0.649
H -1.974 1.634 0.422
C -1.865 -2.959 -0.006
H -0.443 2.433 1.014
C -0.247 0.295 0.419
H 1.184 0.219 2.056
H -0.855 0.874 -1.655
C 1.909 1.327 0.297
H -1.666 -3.783 -0.682
H 1.642 0.843 -1.804
H -2.874 -2.581 -0.156
H 1.333 2.543 -1.439
O 0.027 -1.902 -1.053

Structure: CC(=O)O[C@@]12CCC[C@@H]1C2

35
C16H18O
C -0.633 2.704 -2.622
H 0.625 2.162 0.990
C 0.511 3.366 -2.178
C 2.673 -0.609 -0.715
C 2.795 -1.174 0.548
H 1.831 -2.320 2.086
H -2.920 -0.445 2.196
C -1.321 1.849 -1.778
H -0.989 2.854 -3.631
H -0.817 -3.695 0.424
H -0.479 -1.611 -1.442
H -2.705 -2.669 1.447
C 1.736 -1.892 1.096
H -0.027 0.137 1.445
C 0.441 -1.501 -0.882
H -2.221 -1.660 0.105
C 0.947 3.163 -0.877
H 3.710 -1.051 1.112
C -1.922 -1.992 1.099
H -0.335 -3.131 2.010
H -1.501 -1.077 3.012
H 1.383 -0.331 -2.410
H 1.831 3.672 -0.518
H -2.207 1.324 -2.108
H 1.049 4.031 -2.838
C 1.492 -0.778 -1.431
H 3.488 -0.038 -1.138
H -1.173 1.236 2.235
C -1.082 0.395 1.540
C -0.871 1.643 -0.472
C 0.542 -2.057 0.395
C 0.263 2.307 -0.015
O -1.598 0.767 0.269
C -1.895 -0.785 2.035
C -0.620 -2.794 1.011

Structure: c1ccc(CCCCOc2ccccc2)cc1